## Enthalpies of homolysis of Cc1cccc(C(=O)CN(C)C)c1, calculated (gas phase, 298.15 K, ±0.02 eV)

bond,radicals formed,enthalpy of homolysis (eV)
C-C,[CH3] (methyl radical) + CN(C)CC(=O)c1c[c]ccc1,4.477
C-C,Cc1c[c]ccc1 + CN(C)C[C]=O,4.163
C-C,Cc1cccc([C]=O)c1 + [CH2]N(C)C,3.230
C-N,[CH2]C(=O)c1cccc(C)c1 + C[N]C,3.161
C-N,C[N]CC(=O)c1cccc(C)c1 + [CH3] (methyl radical),3.415
C-H,[CH2]c1cccc(C(=O)CN(C)C)c1 + [H] (hydrogen atom),3.892
C-H,Cc1[c]ccc(C(=O)CN(C)C)c1 + [H] (hydrogen atom),4.876
C-H,Cc1c[c]cc(C(=O)CN(C)C)c1 + [H] (hydrogen atom),4.880
C-H,Cc1cc[c]c(C(=O)CN(C)C)c1 + [H] (hydrogen atom),4.859
C-H,Cc1cccc(C(=O)[CH]N(C)C)c1 + [H] (hydrogen atom),3.357
C-H,[CH2]N(C)CC(=O)c1cccc(C)c1 + [H] (hydrogen atom),4.017
C-H,Cc1[c]c(C(=O)CN(C)C)ccc1 + [H] (hydrogen atom),4.837